# Calculated proton affinities (gas phase, 298.15 K, machine-learned potential, ±0.4 kcal/mol)

## OC=CF

ion formed: atom; proton affinity (kcal/mol)
[OH2+]C=CF: O; 167.0

## CC(=O)OCC(=O)NCS

CC(=O)OCC(=[OH+])NCS: O; 212.8
CC(=O)OCC(=O)NC[SH2+]: S; 197.7